Heats of reaction (calculated, gas phase, 298.15 K, ±4 kJ/mol)

reaction,type,reaction enthalpy (kJ/mol)
C#CC1(OCC)CCN1CC + ClCl (chlorine) = C#CC1(OCC)CCN1C(C)Cl + Cl (hydrogen chloride),chlorination of a saturated carbon,-140
C#CC1(OCc2cnsc2)c2nncc(Cl)c2CC1C(F)F + ClCl (chlorine) = C#CC1(OCc2csnc2Cl)c2nncc(Cl)c2CC1C(F)F + Cl (hydrogen chloride),chlorination of the aromatic ring,-124
C#CC1(Oc2ccc(O)c(C)c2)CCNCC1Br + Cl (hydrogen chloride) = C#CC1(Oc2ccc(O)c(C)c2)CCNCC1Cl + Br (hydrogen bromide),exchange of bromine for chlorine,8